Tautomers, computed (isolated molecules, 298.15 K, ±0.7 kcal/mol)

| tautomer A | tautomer B | ΔH (A to B) (kcal/mol) | ΔG (A to B) (kcal/mol) |
| --- | --- | --- | --- |
| C=C(O)C1N=c2ccc([N+](=O)[O-])cc2=N1 | CC(=O)c1nc2ccc([N+](=O)[O-])cc2[nH]1 | -50.0 | -50.7 |
| C=C(O)c1nc2ccc([N+](=O)[O-])cc2[nH]1 | CC(=O)c1nc2ccc([N+](=O)[O-])cc2[nH]1 | -10.3 | -11.1 |
| CC(=O)C1N=c2ccc([N+](=O)[O-])cc2=N1 | CC(=O)c1nc2ccc([N+](=O)[O-])cc2[nH]1 | -39.8 | -39.4 |
| CC(=O)c1nc2cc([N+](=O)[O-])ccc2[nH]1 | CC(=O)c1nc2ccc([N+](=O)[O-])cc2[nH]1 | 0.2 | 0.2 |
| CC(=O)C1N=c2ccccc2=N1 | CC(=O)c1nc2ccccc2[nH]1 | -36.8 | -36.4 |
| C=C(O)C1N=c2ccccc2=N1 | CC(=O)c1nc2ccccc2[nH]1 | -47.0 | -47.7 |
| CC(O)=C1N=c2ccccc2=N1 | CC(=O)c1nc2ccccc2[nH]1 | -22.8 | -23.5 |
| C=C(O)c1nc2ccccc2[nH]1 | CC(=O)c1nc2ccccc2[nH]1 | -10.7 | -11.5 |
| CC(C)(C)c1ccc2[nH]c(Br)nc2c1 | CC(C)(C)c1ccc2nc(Br)[nH]c2c1 | -0.1 | -0.1 |
| CC(C)(C)c1ccc2c(c1)=NC(C(N)=O)N=2 | CC(C)(C)c1ccc2nc(C(N)=O)[nH]c2c1 | -36.8 | -36.7 |
| CC(C)(C)c1ccc2c(c1)=NC(C(=N)O)N=2 | CC(C)(C)c1ccc2nc(C(N)=O)[nH]c2c1 | -49.1 | -49.2 |
| CC(C)(C)c1ccc2[nH]c(C(=N)O)nc2c1 | CC(C)(C)c1ccc2nc(C(N)=O)[nH]c2c1 | -12.2 | -12.7 |
| CC(C)(C)c1ccc2nc(C(=N)O)[nH]c2c1 | CC(C)(C)c1ccc2nc(C(N)=O)[nH]c2c1 | -14.7 | -15.0 |
| CC(C)(C)c1ccc2[nH]c(N)nc2c1 | CC(C)(C)c1ccc2nc(N)[nH]c2c1 | 0.0 | 0.0 |
| CC(C)(C)c1ccc2[nH]c(=N)[nH]c2c1 | CC(C)(C)c1ccc2nc(N)[nH]c2c1 | -6.3 | -5.7 |
| CC(C)(C)c1ccc2[nH]c(S)nc2c1 | CC(C)(C)c1ccc2nc(S)[nH]c2c1 | -0.1 | 0.0 |
| CC(C)(C)c1ccc2[nH]c(=S)[nH]c2c1 | CC(C)(C)c1ccc2nc(S)[nH]c2c1 | 8.6 | 7.9 |
| CC(C)(C)c1ccc2[nH]c([N+](=O)[O-])nc2c1 | CC(C)(C)c1ccc2nc([N+](=O)[O-])[nH]c2c1 | -0.2 | -0.2 |
| CC(C)(C)c1ccc2[nH]cnc2c1 | CC(C)(C)c1ccc2nc[nH]c2c1 | -0.1 | -0.1 |
| CC(C)(C)c1nc2cc(C#N)ccc2[nH]1 | CC(C)(C)c1nc2ccc(C#N)cc2[nH]1 | 0.0 | 0.0 |
| CC(C)(C)c1nc2cc(C(F)(F)F)ccc2[nH]1 | CC(C)(C)c1nc2ccc(C(F)(F)F)cc2[nH]1 | -0.1 | 0.0 |
| CC(C)(C)C1=Nc2cc(=CO)ccc2=N1 | CC(C)(C)c1nc2ccc(C=O)cc2[nH]1 | -29.5 | -29.6 |
| CC(C)(C)C1=NC2=CC(C=O)C=CC2=N1 | CC(C)(C)c1nc2ccc(C=O)cc2[nH]1 | -36.8 | -36.1 |
| CC(C)(C)c1nc2cc(C=O)ccc2[nH]1 | CC(C)(C)c1nc2ccc(C=O)cc2[nH]1 | 0.0 | -0.1 |
| CC(C)(C)c1nc2cc(Cl)ccc2[nH]1 | CC(C)(C)c1nc2ccc(Cl)cc2[nH]1 | -0.1 | -0.2 |